Vibrations of COC(=O)[C@@H]1C[C@@H](N(C)C)[C@H](C(=O)CNC(C)=O)CN1, C13H23N3O4, calculated (gas phase, harmonic):

Harmonic vibrations (cm^-1): 26, 38, 40, 45, 58, 72, 74, 76, 89, 116, 131, 155, 174, 203, 211, 232, 246, 256, 269, 282, 301, 332, 354, 368, 375, 387, 432, 448, 460, 507, 514, 537, 561, 580, 606, 620, 647, 706, 798, 818, 827, 858, 867, 896, 932, 942, 981, 1007, 1024, 1035, 1054, 1061, 1069, 1077, 1091, 1117, 1125, 1132, 1134, 1165, 1182, 1186, 1190, 1216, 1218, 1237, 1256, 1272, 1274, 1296, 1309, 1313, 1330, 1346, 1352, 1361, 1375, 1387, 1406, 1414, 1427, 1444, 1456, 1473, 1477, 1479, 1480, 1491, 1494, 1495, 1496, 1505, 1508, 1512, 1525, 1526, 1554, 1740, 1768, 1786, 2962, 2966, 2988, 3036, 3046, 3056, 3061, 3064, 3066, 3066, 3073, 3089, 3110, 3114, 3116, 3125, 3126, 3138, 3149, 3152, 3180, 3549, 3672
Zero-point energy: 10.043 eV
Entropy at 298.15 K (vibrations below 60 cm^-1 counted as 60): 650.2 J/(mol K)
Rotational constants (GHz): 0.503, 0.230, 0.196